Vibrations (computed, isolated molecules, harmonic)

**CN(CCF)C(=O)CCCl, C6H11ClFNO**

Vibrational wavenumbers, cm⁻¹: 37, 44, 78, 96, 115, 133, 157, 169, 251, 287, 347, 425, 453, 533, 596, 620, 738, 799, 832, 874, 936, 1018, 1026, 1088, 1092, 1112, 1150, 1162, 1166, 1237, 1275, 1280, 1317, 1339, 1372, 1402, 1426, 1454, 1460, 1474, 1494, 1500, 1506, 1517, 1538, 1709, 3046, 3053, 3067, 3070, 3097, 3120, 3121, 3126, 3138, 3155, 3185
Zero-point energy: 453 kJ/mol
Entropy at 298.15 K (vibrations below 60 cm^-1 counted as 60): 456.0 J/(mol K)
Rotational constants (GHz): 2.580, 0.429, 0.408

**O=C[C@@H]1C(=O)NC(=O)[C@@H]1C1CC1, C8H9NO3**

Vibrational wavenumbers, cm⁻¹: 44, 63, 79, 139, 179, 181, 200, 301, 364, 388, 416, 493, 600, 615, 645, 654, 727, 736, 791, 802, 848, 880, 906, 943, 972, 986, 1053, 1064, 1091, 1121, 1136, 1159, 1199, 1209, 1226, 1245, 1275, 1308, 1325, 1365, 1377, 1407, 1417, 1481, 1523, 1774, 1800, 1842, 2982, 3042, 3098, 3141, 3159, 3192, 3231, 3255, 3621
Zero-point energy: 431 kJ/mol
Entropy at 298.15 K (vibrations below 60 cm^-1 counted as 60): 431.8 J/(mol K)
Rotational constants (GHz): 1.181, 1.002, 0.662

**C=C/C=C(/Cc1ccccc1)C(=O)COC, C14H16O2**

Vibrational wavenumbers, cm⁻¹: 33, 35, 47, 63, 77, 122, 128, 164, 169, 196, 215, 224, 269, 336, 379, 401, 411, 424, 441, 495, 525, 568, 628, 637, 668, 704, 708, 717, 776, 826, 861, 906, 925, 933, 945, 964, 989, 993, 1000, 1006, 1019, 1026, 1050, 1084, 1101, 1152, 1170, 1177, 1183, 1199, 1212, 1229, 1230, 1271, 1312, 1324, 1335, 1336, 1364, 1370, 1391, 1460, 1476, 1478, 1490, 1492, 1503, 1510, 1532, 1630, 1633, 1651, 1685, 1717, 3005, 3023, 3058, 3070, 3083, 3112, 3124, 3147, 3148, 3166, 3179, 3188, 3196, 3206, 3228, 3249
Zero-point energy: 699 kJ/mol
Entropy at 298.15 K (vibrations below 60 cm^-1 counted as 60): 531.8 J/(mol K)
Rotational constants (GHz): 0.807, 0.362, 0.345

**C=C/C=C(\Cc1ccccc1)C(=O)COC, C14H16O2**

Vibrational wavenumbers, cm⁻¹: 24, 28, 43, 56, 80, 115, 130, 142, 165, 202, 207, 244, 285, 358, 386, 400, 409, 416, 440, 490, 526, 557, 621, 628, 677, 706, 715, 743, 787, 835, 859, 912, 920, 933, 943, 962, 984, 988, 1005, 1016, 1020, 1022, 1050, 1054, 1103, 1146, 1172, 1184, 1199, 1200, 1207, 1225, 1227, 1288, 1313, 1321, 1334, 1336, 1364, 1372, 1398, 1460, 1477, 1482, 1490, 1493, 1504, 1512, 1532, 1631, 1634, 1651, 1683, 1716, 3001, 3026, 3063, 3075, 3092, 3126, 3147, 3148, 3165, 3176, 3180, 3186, 3189, 3197, 3207, 3246
Zero-point energy: 700 kJ/mol
Entropy at 298.15 K (vibrations below 60 cm^-1 counted as 60): 532.7 J/(mol K)
Rotational constants (GHz): 0.645, 0.413, 0.340

**O=S(=O)(NCC(F)(F)F)c1cccc(O)c1, C8H8F3NO3S**

Vibrational wavenumbers, cm⁻¹: 20, 29, 38, 70, 109, 165, 190, 210, 231, 286, 305, 314, 351, 360, 367, 380, 447, 457, 502, 525, 537, 539, 584, 597, 619, 665, 694, 712, 802, 838, 849, 886, 915, 918, 982, 995, 1014, 1095, 1117, 1164, 1178, 1184, 1194, 1202, 1212, 1288, 1296, 1323, 1346, 1353, 1404, 1420, 1480, 1485, 1488, 1528, 1643, 1654, 3080, 3148, 3191, 3196, 3211, 3218, 3622, 3841
Zero-point energy: 437 kJ/mol
Entropy at 298.15 K (vibrations below 60 cm^-1 counted as 60): 508.4 J/(mol K)
Rotational constants (GHz): 0.595, 0.393, 0.306